A relaxed molecule: computed positions (Å); atoms in the order of the SMILES, hydrogens last

## CC(C)(C)C[C@@H](CN)CC#N

Angles: C1–C2–C3 109°, C1–C2–C4 110°, C1–C2–C5 112°, C3–C2–C4 109°, C3–C2–C5 108°, C4–C2–C5 110°, C2–C5–C6 116°, C5–C6–C7 111°, C5–C6–C9 112°, C7–C6–C9 109°, C6–C7–N8 111°, C6–C9–C10 112°, C9–C10–N11 178°

C6 [C@@H]: H23, C7, C9 clockwise seen from C5

C1: at (-1.079, 1.353, -1.241)
C2: at (0.373, 1.198, -0.793)
C3: at (1.292, 1.610, -1.941)
C4: at (0.642, 2.111, 0.403)
C5: at (0.699, -0.261, -0.432)
C6: at (-0.186, -0.914, 0.638)
C7: at (-1.239, -1.826, 0.012)
N8: at (-2.175, -2.310, 1.024)
C9: at (0.641, -1.728, 1.641)
C10: at (1.540, -0.877, 2.419)
N11: at (2.240, -0.173, 3.011)
H12: at (-1.778, 1.085, -0.448)
H13: at (-1.277, 2.391, -1.515)
H14: at (-1.291, 0.730, -2.112)
H15: at (1.118, 2.651, -2.220)
H16: at (1.118, 0.990, -2.823)
H17: at (2.340, 1.508, -1.656)
H18: at (0.002, 1.874, 1.253)
H19: at (0.454, 3.150, 0.130)
H20: at (1.676, 2.025, 0.735)
H21: at (1.742, -0.285, -0.107)
H22: at (0.650, -0.866, -1.344)
H23: at (-0.709, -0.138, 1.204)
H24: at (-1.723, -1.291, -0.811)
H25: at (-0.735, -2.691, -0.424)
H26: at (-2.780, -1.557, 1.327)
H27: at (-2.773, -3.027, 0.642)
H28: at (1.244, -2.467, 1.109)
H29: at (-0.022, -2.263, 2.319)